Electron affinities of radicals, computed (isolated molecules, 298.15 K, from a machine-learned potential, ±2 kJ/mol)

radical: anion | electron affinity (kJ/mol)
- [C]#Cc1ccc2cc(Br)oc2c1: [C-]#Cc1ccc2cc(Br)oc2c1 | 317.7